A distorted molecule: computed forces (eV/Å, ±0.009) and positions (Å); atoms in the order of the SMILES, hydrogens last

C=CC[C@@H]1O[C@H]1Br

Energy above the relaxed shape: 5.038 eV

atom Fx Fy Fz x y z
C1 -6.181 4.415 4.155 1.602 -1.631 0.402
C2 5.767 -14.027 0.533 0.613 -0.464 0.876
C3 -5.891 7.574 2.594 0.669 0.775 0.480
C4 -7.420 1.645 -3.270 -0.529 1.046 -0.329
O5 1.868 -0.772 0.225 -1.938 0.536 0.071
C6 -0.110 4.036 1.848 -1.366 -0.081 -1.078
Br7 0.847 -0.930 0.380 -2.429 0.537 -2.626
H8 3.462 1.114 -2.294 2.390 -1.258 -0.066
H9 -0.540 -0.085 -0.240 1.672 -2.567 0.935
H10 -0.804 0.819 0.562 -0.157 -0.972 1.411
H11 5.634 1.838 -3.392 1.217 1.312 -0.100
H12 0.659 -1.792 -0.579 0.451 1.608 1.299
H13 2.679 -3.205 0.562 -1.007 2.199 -0.657
H14 0.030 -0.630 -1.083 -1.122 -1.094 -0.830